# Calculated reaction thermochemistry (isolated molecules, 298.15 K, machine-learned potential, ±0.02 eV)

reaction                                                                        reaction enthalpy (eV)
ClC=C(Cl)C1CC1 + ClCl (chlorine) = ClC=C(Cl)C1CC1Cl + Cl (hydrogen chloride)    -1.185
ClC=C(Cl)C1CC1 + O (water) = OC(Cl)C(Cl)C1CC1                                   -0.649
ClC=C(Cl)C1CC1 + BrBr (bromine) = ClC(Br)C(Cl)(Br)C1CC1                         -0.862
ClC=C(Cl)C1CC1 + ClCl (chlorine) = ClC=C(Cl)C1(Cl)CC1 + Cl (hydrogen chloride)  -1.181
ClC=C(Cl)C1CC1 + O (water) = OC(Cl)(CCl)C1CC1                                   -0.726
ClC=C(Cl)C1CC1 + C (methane) = CC1CC1 (methylcyclopropane) + ClC=CCl            0.312
ClC=C(Cl)C1CC1 + [H][H] (hydrogen) = ClCC(Cl)C1CC1                              -1.330
ClC=C(Cl)C1CC1 + C=CC=C (1,3-butadiene) = ClC1CC=CCC1(Cl)C1CC1                  -1.906